Length of the C=O bond by substituent (computed, isolated molecules)

substituent: molecule; length of the C=O bond (Å)
- fluoro: O=C(O)COC(=O)NCF; 1.203
- nitro: O=C(O)COC(=O)NC[N+](=O)[O-]; 1.203
- hydroxy: O=C(O)COC(=O)NCO; 1.205
- vinyl: C=CCNC(=O)OCC(=O)O; 1.207
- amino: NCNC(=O)OCC(=O)O; 1.210